# Computed enthalpies of isomers of C14H23Br2N2O4PS (gas phase, 298.15 K, ±1.4 kJ/mol)

| isomer | enthalpy above the lowest of these (kJ/mol) |
| --- | --- |
| CC(=O)[C@@]1(Br)CC[C@@]2(CO)CN[C@@H](O)S[C@]2(P(C)C)[C@]1(Br)/C=N/O | 0 |
| CC(=O)[C@@]1(Br)CC[C@@]2(CO)CN[C@@H](O)S[C@@]2(P(C)C)[C@]1(Br)/C=N\O | 4 |
| CC(=O)[C@@]1(Br)CC[C@]2(CO)CN[C@@H](O)S[C@@]2(P(C)C)[C@]1(Br)/C=N\O | 25 |
| CC(=O)[C@@]1(Br)CC[C@@]2(CO)CN[C@@H](O)S[C@]2(P(C)C)[C@]1(Br)/C=N\O | 38 |